Calculated electron affinities of radicals (gas phase, 298.15 K, ±0.02 eV)

radical,anion,electron affinity (eV)
[NH]C(=O)c1ccc(F)cn1,[NH-]C(=O)c1ccc(F)cn1,3.076
[CH2]C(=O)C=CCC(C)(C)C,[CH2-]C(=O)C=CCC(C)(C)C,1.993